Bond dissociation enthalpy by substituent (computed, gas phase, 298.15 K, machine-learned potential, ±0.5 kcal/mol)

substituent,molecule,product,bond dissociation enthalpy (kcal/mol)
methylthio,CSCCCC1CC1,[CH2]SC + [CH2]CC1CC1,81.6
cyano,N#CCCCC1CC1,[CH2]C#N + [CH2]CC1CC1,84.1
cyclopropyl,C(CC1CC1)CC1CC1,[CH2]CC1CC1 + [CH2]C1CC1,86.2
H,CCCC1CC1,[CH3] + [CH2]CC1CC1,89.4
amino,NCCCC1CC1,[CH2]N + [CH2]CC1CC1,81.8
acetyl,CC(=O)CCCC1CC1,[CH2]C(C)=O + [CH2]CC1CC1,84.2
methoxymethyl,COCCCCC1CC1,[CH2]COC + [CH2]CC1CC1,89.8
trifluoromethyl,FC(F)(F)CCCC1CC1,[CH2]C(F)(F)F + [CH2]CC1CC1,93.2
formyl,O=CCCCC1CC1,[CH2]C=O + [CH2]CC1CC1,82.9
4-cyanophenyl,N#Cc1ccc(CCCC2CC2)cc1,[CH2]c1ccc(C#N)cc1 + [CH2]CC1CC1,77.1
acetoxy,CC(=O)OCCCC1CC1,[CH2]OC(C)=O + [CH2]CC1CC1,89.7
fluoro,FCCCC1CC1,[CH2]F + [CH2]CC1CC1,92.1

substituent,molecule,product,bond dissociation enthalpy (kcal/mol)
amino,CC(C)c1ccc2ccc(N)cc2n1,CC(C)c1ccc2ccc(N)[c]c2n1 + [H],115.6
H,CC(C)c1ccc2ccccc2n1,CC(C)c1ccc2ccc[c]c2n1 + [H],114.8
carboxy,CC(C)c1ccc2ccc(C(=O)O)cc2n1,CC(C)c1ccc2ccc(C(=O)O)[c]c2n1 + [H],115.9
fluoro,CC(C)c1ccc2ccc(F)cc2n1,CC(C)c1ccc2ccc(F)[c]c2n1 + [H],117.5
cyano,CC(C)c1ccc2ccc(C#N)cc2n1,CC(C)c1ccc2ccc(C#N)[c]c2n1 + [H],116.6
acetoxy,CC(=O)Oc1ccc2ccc(C(C)C)nc2c1,CC(=O)Oc1[c]c2nc(C(C)C)ccc2cc1 + [H],117.0
methylsulfonyl,CC(C)c1ccc2ccc(S(C)(=O)=O)cc2n1,CC(C)c1ccc2ccc(S(C)(=O)=O)[c]c2n1 + [H],116.5
aminomethyl,CC(C)c1ccc2ccc(CN)cc2n1,CC(C)c1ccc2ccc(CN)[c]c2n1 + [H],114.8
vinyl,C=Cc1ccc2ccc(C(C)C)nc2c1,C=Cc1[c]c2nc(C(C)C)ccc2cc1 + [H],115.2
hydroxymethyl,CC(C)c1ccc2ccc(CO)cc2n1,CC(C)c1ccc2ccc(CO)[c]c2n1 + [H],114.8
trifluoromethyl,CC(C)c1ccc2ccc(C(F)(F)F)cc2n1,CC(C)c1ccc2ccc(C(F)(F)F)[c]c2n1 + [H],116.4
chloro,CC(C)c1ccc2ccc(Cl)cc2n1,CC(C)c1ccc2ccc(Cl)[c]c2n1 + [H],116.6

substituent,molecule,product,bond dissociation enthalpy (kcal/mol)
methylthio,CSc1cccc(NCC=O)c1,CSc1cccc([NH])c1 + [CH2]C=O,66.6
methylsulfonyl,CS(=O)(=O)c1cccc(NCC=O)c1,CS(=O)(=O)c1cccc([NH])c1 + [CH2]C=O,68.9
acetamido,CC(=O)Nc1cccc(NCC=O)c1,CC(=O)Nc1cccc([NH])c1 + [CH2]C=O,67.9
fluoro,O=CCNc1cccc(F)c1,[CH2]C=O + [NH]c1cccc(F)c1,67.7
isopropyl,CC(C)c1cccc(NCC=O)c1,CC(C)c1cccc([NH])c1 + [CH2]C=O,66.5
dimethylamino,CN(C)c1cccc(NCC=O)c1,CN(C)c1cccc([NH])c1 + [CH2]C=O,66.6
methoxy,COc1cccc(NCC=O)c1,COc1cccc([NH])c1 + [CH2]C=O,66.4
amino,Nc1cccc(NCC=O)c1,[NH]c1cccc(N)c1 + [CH2]C=O,66.6
hydroxy,O=CCNc1cccc(O)c1,[CH2]C=O + [NH]c1cccc(O)c1,66.9
methyl,Cc1cccc(NCC=O)c1,Cc1cccc([NH])c1 + [CH2]C=O,66.4
vinyl,C=Cc1cccc(NCC=O)c1,C=Cc1cccc([NH])c1 + [CH2]C=O,66.8
hydroxymethyl,O=CCNc1cccc(CO)c1,[CH2]C=O + [NH]c1cccc(CO)c1,67.0